Deprotonation enthalpies, computed (isolated molecules, 298.15 K, from a machine-learned potential, ±0.5 kcal/mol)

CSC1CCCC(S(C)(=O)=O)O1

| ion formed | atom | deprotonation enthalpy (kcal/mol) |
| --- | --- | --- |
| [CH2-]S(=O)(=O)C1CCCC(SC)O1 | C | 361.6 |
| CSC1CCC[C-](S(C)(=O)=O)O1 | C | 367.2 |

CSC1CCCC([N+](=O)[O-])O1

| ion formed | atom | deprotonation enthalpy (kcal/mol) |
| --- | --- | --- |
| CSC1CCC[C-]([N+](=O)[O-])O1 | C | 354.4 |